# Enthalpies of homolysis (calculated, isolated molecules, 298.15 K, from a machine-learned potential, ±0.02 eV)

## O=C(O)N=CC=Cc1ccc(Cl)cc1

bond: radicals formed | enthalpy of homolysis (eV)
- C-C: [CH]=CC=NC(=O)O + Clc1cc[c]cc1 | 5.200
- C-H: O=C(O)N=CC=Cc1c[c]c(Cl)cc1 + [H] | 4.972
- C-H: O=C(O)N=CC=Cc1[c]cc(Cl)cc1 + [H] | 4.887
- C-H: O=C(O)N=C[C]=Cc1ccc(Cl)cc1 + [H] | 4.876
- C-C: [CH]=NC(=O)O + [CH]=Cc1ccc(Cl)cc1 | 4.741
- O-H: [O]C(=O)N=CC=Cc1ccc(Cl)cc1 + [H] | 4.695
- C-H: O=C(O)N=CC=[C]c1ccc(Cl)cc1 + [H] | 4.598
- C-H: O=C(O)N=[C]C=Cc1ccc(Cl)cc1 + [H] | 4.367
- C-Cl: O=C(O)N=CC=Cc1cc[c]cc1 + [Cl] | 4.206
- C-N: O=[C]O + [N]=CC=Cc1ccc(Cl)cc1 | 3.615
- C-O: O=[C]N=CC=Cc1ccc(Cl)cc1 + [OH] | 3.572

## O=C(O)N=CC=Cc1ccccc1

- C-C: [CH]=CC=NC(=O)O + [c]1ccccc1 | 5.182
- C-H: O=C(O)N=CC=Cc1[c]cccc1 + [H] | 4.907
- C-H: O=C(O)N=CC=Cc1cc[c]cc1 + [H] | 4.905
- C-H: O=C(O)N=CC=Cc1c[c]ccc1 + [H] | 4.900
- C-H: O=C(O)N=C[C]=Cc1ccccc1 + [H] | 4.874
- C-C: [CH]=NC(=O)O + [CH]=Cc1ccccc1 | 4.756
- O-H: [O]C(=O)N=CC=Cc1ccccc1 + [H] | 4.688
- C-H: O=C(O)N=CC=[C]c1ccccc1 + [H] | 4.598
- C-H: O=C(O)N=[C]C=Cc1ccccc1 + [H] | 4.367
- C-N: O=[C]O + [N]=CC=Cc1ccccc1 | 3.617
- C-O: O=[C]N=CC=Cc1ccccc1 + [OH] | 3.586